A relaxed molecule: calculated positions (Å); atoms in the order of the SMILES, hydrogens last

20
C7H10O3
C -2.966 1.605 1.225
C -1.771 0.755 0.836
C -0.534 1.583 0.561
O -0.537 2.793 0.683
C 0.709 0.902 0.130
C 0.833 -0.419 -0.024
C 2.102 -1.084 -0.443
C 1.877 -2.098 -1.535
O 0.810 -2.520 -1.893
O 3.044 -2.512 -2.064
H -3.832 0.976 1.421
H -2.751 2.192 2.115
H -3.217 2.303 0.430
H -1.986 0.159 -0.053
H -1.528 0.039 1.624
H 1.542 1.569 -0.060
H -0.010 -1.074 0.156
H 2.543 -1.631 0.395
H 2.850 -0.364 -0.771
H 2.823 -3.173 -2.732

Bonds of each atom but hydrogen, with their lengths:
C1: C2 1.517, H11 1.088, H12 1.088, H13 1.087
C2: C1 1.517, C3 1.514, H14 1.092, H15 1.092
C3: C2 1.514, O4 1.216, C5 1.481
O4: C3 1.216
C5: C3 1.481, C6 1.336, H16 1.084
C6: C5 1.336, C7 1.493, H17 1.083
C7: C6 1.493, C8 1.507, H18 1.094, H19 1.089
C8: C7 1.507, O9 1.202, O10 1.347
O9: C8 1.202
O10: C8 1.347, H20 0.965

Double bonds: C3=O4, C5=C6, C8=O9

SMILES: CCC(=O)/C=C/CC(=O)O